## Bond dissociation enthalpies (calculated, isolated molecules, 298.15 K, ±2 kJ/mol)

### NCCOC(=O)CC=O

bond: radicals formed | bond dissociation enthalpy (kJ/mol)
N-H: [NH]CCOC(=O)CC=O + [H] | 427
C-O: NCC[O] + O=[C]CC=O | 423
C-H: NC[CH]OC(=O)CC=O + [H] | 418
C-O: [CH2]CN + [O]C(=O)CC=O | 389
C-H: NCCOC(=O)[CH]C=O + [H] | 384
C-H: NCCOC(=O)C[C]=O + [H] | 376
C-H: N[CH]COC(=O)CC=O + [H] | 376
C-N: [NH2] + [CH2]COC(=O)CC=O | 368
C-C: NCCO[C]=O + [CH2]C=O | 356
C-C: [CH2]N + [CH2]OC(=O)CC=O | 353
C-C: [CH2]C(=O)OCCN + [CH]=O | 329

### NCCOC(=O)CCN

N-H: [NH]CCC(=O)OCCN + [H] | 425
N-H: [NH]CCOC(=O)CCN + [H] | 423
C-O: NCC[O] + NCC[C]=O | 421
C-H: NC[CH]OC(=O)CCN + [H] | 417
C-H: NC[CH]C(=O)OCCN + [H] | 404
C-C: NCCO[C]=O + [CH2]CN | 398
C-H: N[CH]CC(=O)OCCN + [H] | 385
C-H: N[CH]COC(=O)CCN + [H] | 384
C-O: [CH2]CN + NCCC([O])=O | 381
C-N: [NH2] + [CH2]COC(=O)CCN | 365
C-N: [CH2]CC(=O)OCCN + [NH2] | 364
C-C: [CH2]N + [CH2]OC(=O)CCN | 347
C-C: [CH2]C(=O)OCCN + [CH2]N | 336